# Calculated tautomers (gas phase, 298.15 K, machine-learned potential, ±0.4 kcal/mol)

{"tautomer_a": "CCCC(=O)C=C(C)C", "tautomer_b": "C=C(C)CC(=O)CCC", "delta_h_a_to_b_kcal_per_mol": 2.4, "delta_g_a_to_b_kcal_per_mol": 3.3, "b_at_equilibrium": "<1"}
{"tautomer_a": "C=C(C)CC(O)=CCC", "tautomer_b": "C=C(C)CC(=O)CCC", "delta_h_a_to_b_kcal_per_mol": -9.9, "delta_g_a_to_b_kcal_per_mol": -9.7, "b_at_equilibrium": ">99"}
{"tautomer_a": "CCC=C(O)C=C(C)C", "tautomer_b": "C=C(C)CC(=O)CCC", "delta_h_a_to_b_kcal_per_mol": -9.2, "delta_g_a_to_b_kcal_per_mol": -8.7, "b_at_equilibrium": ">99"}
{"tautomer_a": "C=C(C)C=C(O)CCC", "tautomer_b": "C=C(C)CC(=O)CCC", "delta_h_a_to_b_kcal_per_mol": -7.3, "delta_g_a_to_b_kcal_per_mol": -7.6, "b_at_equilibrium": ">99"}